Calculated deprotonation enthalpies (gas phase, 298.15 K, ±2 kJ/mol)

C=CCOC(C)=O:

ion formed: atom; deprotonation enthalpy (kJ/mol)
C=CCOC([CH2-])=O: C; 1550.4

CC(=O)C1CCC(C#N)CC1:

[CH2-]C(=O)C1CCC(C#N)CC1: C; 1500.9
CC(=O)[C-]1CCC(C#N)CC1: C; 1509.9
CC(=O)C1CC[C-](C#N)CC1: C; 1546.8

CNc1c(C#N)c(C)nc(C[N+](=O)[O-])c1C(F)F:

CNc1c(C#N)c(C)nc([CH-][N+](=O)[O-])c1C(F)F: C; 1364.0
C[N-]c1c(C#N)c(C)nc(C[N+](=O)[O-])c1C(F)F: N; 1365.2

COc1nc(C#N)c[nH]1:

COc1nc(C#N)c[n-]1: N; 1382.9

[N-]=[N+]=CC(=O)Cc1cccs1:

[N-]=[N+]=CC(=O)[CH-]c1cccs1: C; 1450.0